**Reaction thermochemistry (computed, isolated molecules, 298.15 K, ±2 kJ/mol)**

reaction: type | ΔH (kJ/mol) | ΔG (kJ/mol)
COC(C)(N)C#N + C (methane) ⇌ CC (ethane) + COC(N)C#N: exchange of groups with methane | 31 | 26
COC(C)(N)C#N + ClCl (chlorine) ⇌ COC(N)(C#N)CCl + Cl (hydrogen chloride): chlorination of a saturated carbon | -105 | -104
COCC(C)(N)C#N + O (water) ⇌ COCC(C)(N)C(N)=O: addition of water to the C≡N bond | -89 | -41
COCC(C)(N)C#N + ClCl (chlorine) ⇌ COCC(N)(C#N)CCl + Cl (hydrogen chloride): chlorination of a saturated carbon | -108 | -105